Bond dissociation enthalpies, computed (isolated molecules, 298.15 K, some bonds left out, from a machine-learned potential, ±2 kJ/mol)

NCc1ccc(C(F)(F)F)cn1

| bond | radicals formed | bond dissociation enthalpy (kJ/mol) |
| --- | --- | --- |
| C-N | amino radical, [NH2] + [CH2]c1ccc(C(F)(F)F)cn1 | 314 |
| C-C | [CH2]N + FC(F)(F)c1cc[c]nc1 | 390 |
| C-C | NCc1cc[c]cn1 + F[C](F)F | 462 |
| C-F | NCc1ccc([C](F)F)cn1 + fluorine atom, [F] | 500 |
| N-H | [NH]Cc1ccc(C(F)(F)F)cn1 + hydrogen atom, [H] | 417 |
| C-H | N[CH]c1ccc(C(F)(F)F)cn1 + hydrogen atom, [H] | 315 |
| C-H | NCc1[c]cc(C(F)(F)F)cn1 + hydrogen atom, [H] | 476 |
| C-H | NCc1c[c]c(C(F)(F)F)cn1 + hydrogen atom, [H] | 473 |
| C-H | NCc1ccc(C(F)(F)F)[c]n1 + hydrogen atom, [H] | 452 |

CC(c1ccco1)C12CCCCCC1(S(N)(=O)=O)CCC2

| bond | radicals formed | bond dissociation enthalpy (kJ/mol) |
| --- | --- | --- |
| C-C | methyl radical, [CH3] + NS(=O)(=O)C12CCCCCC1([CH]c1ccco1)CCC2 | 295 |
| C-C | C[CH]C12CCCCCC1(S(N)(=O)=O)CCC2 + [c]1ccco1 | 432 |
| C-C | C[CH]c1ccco1 + NS(=O)(=O)C12CCCCC[C]1CCC2 | 225 |
| C-S | CC(c1ccco1)C12CCCCC[C]1CCC2 + N[S](=O)=O | 247 |
| N-S | CC(c1ccco1)C12CCCCCC1([S](=O)=O)CCC2 + amino radical, [NH2] | 302 |
| C-H | [CH2]C(c1ccco1)C12CCCCCC1(S(N)(=O)=O)CCC2 + hydrogen atom, [H] | 419 |
| C-H | C[C](c1ccco1)C12CCCCCC1(S(N)(=O)=O)CCC2 + hydrogen atom, [H] | 370 |
| C-H | CC(c1[c]cco1)C12CCCCCC1(S(N)(=O)=O)CCC2 + hydrogen atom, [H] | 499 |
| C-H | CC(c1c[c]co1)C12CCCCCC1(S(N)(=O)=O)CCC2 + hydrogen atom, [H] | 502 |
| C-H | CC(c1cc[c]o1)C12CCCCCC1(S(N)(=O)=O)CCC2 + hydrogen atom, [H] | 501 |
| C-H | CC(c1ccco1)C12[CH]CCCCC1(S(N)(=O)=O)CCC2 + hydrogen atom, [H] | 398 |
| C-H | CC(c1ccco1)C12C[CH]CCCC1(S(N)(=O)=O)CCC2 + hydrogen atom, [H] | 397 |
| C-H | CC(c1ccco1)C12CC[CH]CCC1(S(N)(=O)=O)CCC2 + hydrogen atom, [H] | 400 |
| C-H | CC(c1ccco1)C12CCC[CH]CC1(S(N)(=O)=O)CCC2 + hydrogen atom, [H] | 401 |
| C-H | CC(c1ccco1)C12CCCC[CH]C1(S(N)(=O)=O)CCC2 + hydrogen atom, [H] | 395 |
| N-H | CC(c1ccco1)C12CCCCCC1(S([NH])(=O)=O)CCC2 + hydrogen atom, [H] | 443 |
| C-H | CC(c1ccco1)C12CC[CH]C1(S(N)(=O)=O)CCCCC2 + hydrogen atom, [H] | 393 |
| C-H | CC(c1ccco1)C12C[CH]CC1(S(N)(=O)=O)CCCCC2 + hydrogen atom, [H] | 407 |
| C-H | CC(c1ccco1)C12[CH]CCC1(S(N)(=O)=O)CCCCC2 + hydrogen atom, [H] | 397 |

C=CCC(N)C(C)=O

| bond | radicals formed | bond dissociation enthalpy (kJ/mol) |
| --- | --- | --- |
| C-C | vinyl radical, [CH]=C + [CH2]C(N)C(C)=O | 421 |
| C-N | C=CC[CH]C(C)=O + amino radical, [NH2] | 330 |
| C-C | C=CC[CH]N + acetyl radical, C[C]=O | 317 |
| C-C | C=CCC(N)[C]=O + methyl radical, [CH3] | 349 |
| C-H | [CH]=CCC(N)C(C)=O + hydrogen atom, [H] | 463 |
| C-H | C=[C]CC(N)C(C)=O + hydrogen atom, [H] | 450 |
| C-H | C=C[CH]C(N)C(C)=O + hydrogen atom, [H] | 360 |
| C-H | C=CC[C](N)C(C)=O + hydrogen atom, [H] | 315 |
| N-H | C=CCC([NH])C(C)=O + hydrogen atom, [H] | 421 |
| C-H | [CH2]C(=O)C(N)CC=C + hydrogen atom, [H] | 403 |

N#CC1CCN(O)C1

| bond | radicals formed | bond dissociation enthalpy (kJ/mol) |
| --- | --- | --- |
| C-C | [C]#N + ON1C[CH]CC1 | 497 |
| N-O | N#CC1CC[N]C1 + hydroxyl radical, [OH] | 253 |
| C-H | N#C[C]1CCN(O)C1 + hydrogen atom, [H] | 376 |
| C-H | N#CC1[CH]CN(O)C1 + hydrogen atom, [H] | 415 |
| C-H | N#CC1C[CH]N(O)C1 + hydrogen atom, [H] | 397 |
| O-H | N#CC1CCN([O])C1 + hydrogen atom, [H] | 316 |
| C-H | N#CC1[CH]N(O)CC1 + hydrogen atom, [H] | 398 |